# Geometry (calculated, gas phase, Å, at the energy minimum)

## N#C/C=C/C=C/C=C\CC(=O)O, C9H9NO2

21
N#C/C=C/C=C/C=C\CC(=O)O
H 0.1342 -0.8970 2.7752
H 0.0694 2.2699 -0.6563
C 0.1066 0.1817 2.8749
H 0.0645 2.0451 1.7670
H 0.1385 1.3950 -2.8631
H -0.9553 -2.4833 -4.7753
H 0.0504 1.7958 4.2487
H -0.1941 -1.3976 -1.6370
C 0.2326 -0.7429 -2.3946
N 0.0848 -0.7227 6.2491
C -0.4461 -1.0406 -3.7068
C 0.0780 0.7242 4.1075
C 0.1139 1.1944 -0.7808
C 0.1551 0.7050 -2.0306
H 1.2739 -1.0584 -2.5138
C 0.0822 -0.0796 5.2846
O -0.5375 -2.3696 -3.9123
O -0.8446 -0.2294 -4.4982
H 0.1682 -0.6680 0.3598
C 0.1274 0.4127 0.4358
C 0.0979 0.9656 1.6662

Rotational constants (GHz): 2.942, 0.231, 0.216

## N#C/C=C/C=C\C=C/CCl, C8H8ClN

18
N#C/C=C/C=C\C=C/CCl
H 1.0815 -3.6266 0.7730
H -2.4976 1.5615 -1.3481
H -1.5468 -0.2176 -1.0216
N 3.6984 -2.9998 2.5349
C -0.1028 -1.3466 -0.0431
C -0.6829 2.3164 -0.4519
C 1.5709 -2.7172 1.0940
C -0.6466 -0.1688 -0.4242
H -0.5935 -2.2603 -0.3552
C -0.1178 1.1436 -0.1150
C -1.9677 2.4909 -1.1782
H -2.6226 3.1849 -0.6594
H -0.1701 3.2322 -0.1874
C 1.0883 -1.5060 0.7572
H 1.6149 -0.6278 1.1048
H 0.8179 1.1904 0.4257
Cl -1.6689 3.2167 -2.7943
C 2.7453 -2.8659 1.8888

Rotational constants (GHz): 4.691, 0.284, 0.278